Computed positions (Å), relaxed molecules. Atoms in the order of the SMILES, hydrogens last

19
C8H9FO
F 0.654 -1.582 -3.665
C 0.981 -1.560 -2.325
C 0.189 -0.499 -1.652
C -0.654 0.457 -2.098
C -1.085 1.176 -0.931
C -0.469 0.600 0.130
C -0.495 0.866 1.569
C 0.747 0.659 2.398
C -0.413 -0.277 2.549
O 0.320 -0.435 -0.296
H 0.763 -2.541 -1.901
H 2.052 -1.370 -2.242
H -0.932 0.624 -3.123
H -1.765 2.008 -0.888
H -1.130 1.696 1.839
H 1.618 0.288 1.878
H 0.944 1.366 3.188
H -0.310 -1.267 2.130
H -1.012 -0.209 3.444

Bonds of each atom but hydrogen, with their lengths:
F1: C2 1.379
C2: F1 1.379, C3 1.485, H11 1.091, H12 1.091
C3: C2 1.485, C4 1.350, O10 1.364
C4: C3 1.350, C5 1.437, H13 1.075
C5: C4 1.437, C6 1.355, H14 1.075
C6: C5 1.355, C7 1.464, O10 1.369
C7: C6 1.464, C8 1.508, C9 1.508, H15 1.079
C8: C7 1.508, C9 1.498, H16 1.080, H17 1.078
C9: C7 1.508, C8 1.498, H18 1.080, H19 1.079
O10: C3 1.364, C6 1.369

Aromatic bonds: C3:C4, C3:O10, C4:C5, C5:C6, C6:O10

SMILES: FCc1ccc(C2CC2)o1

15
C5H7ClOS
C 3.111 0.483 -1.567
C 1.915 0.365 -1.495
C 0.474 0.227 -1.362
Cl -0.151 -0.916 -2.600
C 0.092 -0.256 0.027
S -1.708 -0.161 0.224
C -1.689 -0.439 1.997
O -2.043 1.267 0.010
H 4.165 0.591 -1.645
H -0.022 1.176 -1.559
H 0.426 -1.280 0.192
H 0.532 0.413 0.769
H -1.275 -1.424 2.205
H -2.721 -0.392 2.334
H -1.103 0.346 2.472

Bonds of each atom but hydrogen, with their lengths:
C1: C2 1.204, H9 1.062
C2: C1 1.204, C3 1.454
C3: C2 1.454, Cl4 1.797, C5 1.519, H10 1.089
Cl4: C3 1.797
C5: C3 1.519, S6 1.813, H11 1.090, H12 1.092
S6: C5 1.813, C7 1.795, O8 1.482
C7: S6 1.795, H13 1.089, H14 1.087, H15 1.089
O8: S6 1.482

Double bond: S6=O8
Triple bond: C1#C2

C3 [C@@H]: H10, Cl4, C5 clockwise seen from C2

SMILES: C#C[C@@H](Cl)C[S@@](C)=O

14
C5H7FS
C 1.718 -2.185 -0.042
C 0.961 -1.145 -0.393
S 1.608 0.475 -0.568
C 0.087 1.443 -0.503
F -0.644 1.283 -1.665
C -0.758 1.124 0.685
C -2.020 0.712 0.606
H 1.293 -3.177 -0.005
H 2.764 -2.072 0.206
H -0.085 -1.260 -0.640
H 0.435 2.477 -0.474
H -0.263 1.242 1.640
H -2.581 0.490 1.502
H -2.512 0.594 -0.348

Bonds of each atom but hydrogen, with their lengths:
C1: C2 1.333, H8 1.080, H9 1.081
C2: C1 1.333, S3 1.753, H10 1.081
S3: C2 1.753, C4 1.804
C4: S3 1.804, F5 1.382, C6 1.492, H11 1.091
F5: C4 1.382
C6: C4 1.492, C7 1.330, H12 1.082
C7: C6 1.330, H13 1.080, H14 1.080

Double bonds: C1=C2, C6=C7

C4 [C@@H]: H11, F5, C6 clockwise seen from S3

SMILES: C=CS[C@@H](F)C=C

30
C12H15NO2
C 0.168 -4.025 0.022
C -0.187 -3.112 1.180
C 0.730 -1.946 1.347
N 1.735 -1.751 0.592
C 2.538 -0.628 0.870
O 3.156 -0.502 1.901
C 2.581 0.377 -0.263
C 1.206 0.941 -0.518
C 0.701 1.950 0.290
C -0.589 2.451 0.110
C -1.391 1.927 -0.899
O -2.658 2.337 -1.167
C -3.186 3.364 -0.350
C -0.896 0.912 -1.720
C 0.386 0.426 -1.525
H 1.179 -4.410 0.128
H 0.120 -3.487 -0.923
H -0.522 -4.865 -0.023
H -1.201 -2.716 1.073
H -0.189 -3.658 2.128
H 0.500 -1.250 2.158
H 2.949 -0.128 -1.156
H 3.284 1.157 0.020
H 1.318 2.361 1.079
H -0.945 3.240 0.755
H -3.227 3.055 0.696
H -2.596 4.278 -0.435
H -4.191 3.548 -0.712
H -1.530 0.522 -2.502
H 0.758 -0.366 -2.161

Bonds of each atom but hydrogen, with their lengths:
C1: C2 1.517, H16 1.087, H17 1.088, H18 1.088
C2: C1 1.517, C3 1.493, H19 1.094, H20 1.094
C3: C2 1.493, N4 1.272, H21 1.093
N4: C3 1.272, C5 1.408
C5: N4 1.408, O6 1.209, C7 1.515
O6: C5 1.209
C7: C5 1.515, C8 1.508, H22 1.090, H23 1.088
C8: C7 1.508, C9 1.388, C15 1.397
C9: C8 1.388, C10 1.396, H24 1.083
C10: C9 1.396, C11 1.391, H25 1.079
C11: C10 1.391, O12 1.358, C14 1.396
O12: C11 1.358, C13 1.415
C13: O12 1.415, H26 1.091, H27 1.091, H28 1.084
C14: C11 1.396, C15 1.385, H29 1.080
C15: C8 1.397, C14 1.385, H30 1.082

Double bonds: C3=N4, C5=O6
Aromatic bonds: C8:C9, C8:C15, C9:C10, C10:C11, C11:C14, C14:C15

C3=N4 E: C2 and C5 on opposite sides

SMILES: CC/C=N/C(=O)Cc1ccc(OC)cc1